## Isomers of C7H13Br, calculated (gas phase, 298.15 K, ±0.008 eV)

isomer,relative enthalpy (eV)
CC[C@H]1CC[C@H](Br)C1,0.000
CC[C@H]1CC[C@@H](Br)C1,0.031